## Conformers (calculated, gas phase, atoms numbered as in the SMILES, hydrogens last, machine-learned potential, ±0.4 kJ/mol)

### CN(C)c1ncncc1S(=O)(=O)CC[C@H]1C[C@@H]2S[C@H](Br)N[C@H]2O1

conformer	shape	energy above the lowest (kJ/mol)
1	C1-N2-C4-N5 -9°; C8-C9-S10-O11 11°; C9-S10-C13-C14 -65°; S10-C13-C14-C15 -80°; C13-C14-C15-C16 -173°	0.0
2	C1-N2-C4-N5 -132°; C8-C9-S10-O11 26°; C9-S10-C13-C14 -57°; S10-C13-C14-C15 -70°; C13-C14-C15-C16 -176°	4.0
3	C1-N2-C4-N5 8°; C8-C9-S10-O11 117°; C9-S10-C13-C14 61°; S10-C13-C14-C15 176°; C13-C14-C15-C16 -174°	5.8
4	C1-N2-C4-N5 -16°; C8-C9-S10-O11 2°; C9-S10-C13-C14 -34°; S10-C13-C14-C15 -74°; C13-C14-C15-C16 -56°; hydrogen bond N21-H···O11 2.19 Å	8.4

### CN(C)c1ncncc1S(=O)(=O)CC[C@H]1C[C@@H]2S[C@H](Br)N[C@@H]2O1

conformer	shape	energy above the lowest (kJ/mol)
1	C1-N2-C4-N5 -9°; C8-C9-S10-O11 -118°; C9-S10-C13-C14 172°; S10-C13-C14-C15 -159°; C13-C14-C15-C16 -175°	0.0
2	C1-N2-C4-N5 128°; C8-C9-S10-O11 -115°; C9-S10-C13-C14 -74°; S10-C13-C14-C15 90°; C13-C14-C15-C16 65°	1.2
3	C1-N2-C4-N5 131°; C8-C9-S10-O11 -113°; C9-S10-C13-C14 -56°; S10-C13-C14-C15 170°; C13-C14-C15-C16 70°	2.4
4	C1-N2-C4-N5 127°; C8-C9-S10-O11 -132°; C9-S10-C13-C14 167°; S10-C13-C14-C15 -82°; C13-C14-C15-C16 113°	4.8